Electron affinities of radicals (computed, gas phase, 298.15 K, ±0.02 eV):

radical                         anion                           electron affinity (eV)
[NH]CC1CCCCOC1                  [NH-]CC1CCCCOC1                 0.903
[CH2]C(=O)CC(=O)C(F)F           [CH2-]C(=O)CC(=O)C(F)F          2.538
CC(=O)[CH]C(=O)C(F)F            CC(=O)[CH-]C(=O)C(F)F           3.281
CC(=O)CC(=O)[C](F)F             CC(=O)CC(=O)[C-](F)F            2.171
COC(=O)[C](CC=O)C(=O)NCC1CC1    COC(=O)[C-](CC=O)C(=O)NCC1CC1   2.694
COC(=O)C([CH]C=O)C(=O)NCC1CC1   COC(=O)C([CH-]C=O)C(=O)NCC1CC1  2.634
COC(=O)C(CC=O)C(=O)[N]CC1CC1    COC(=O)C(CC=O)C(=O)[N-]CC1CC1   3.269
O=CC1=C[N]c2cc(-c3ccccc3)ccc21  O=Cc1c[n-]c2cc(-c3ccccc3)ccc12  3.276
C[C](CC#N)S(C)(=O)=O            C[C-](CC#N)S(C)(=O)=O           2.384
CC([CH]C#N)S(C)(=O)=O           CC([CH-]C#N)S(C)(=O)=O          2.376
[CH2]S(=O)(=O)C(C)CC#N          [CH2-]S(=O)(=O)C(C)CC#N         2.781
[NH]C(=O)CNC(=O)C(C=O)CC=O      [NH-]C(=O)CNC(=O)C(C=O)CC=O     3.559
NC(=O)[CH]NC(=O)C(C=O)CC=O      NC(=O)[CH-]NC(=O)C(C=O)CC=O     2.014
NC(=O)C[N]C(=O)C(C=O)CC=O       NC(=O)C[N-]C(=O)C(C=O)CC=O      3.848
NC(=O)CNC(=O)[C](C=O)CC=O       NC(=O)CNC(=O)[C-](C=O)CC=O      3.520
NC(=O)CNC(=O)C([CH]C=O)C=O      NC(=O)CNC(=O)C(C=O)[CH-]C=O     3.219